Deprotonation enthalpy by substituent (computed, gas phase, 298.15 K, ±0.5 kcal/mol)

substituent: molecule | product | deprotonation enthalpy (kcal/mol)
carboxy: CCNC(=O)NC(=O)O | CC[N-]C(=O)NC(=O)O | 337.8
carboxymethyl: CCNC(=O)NCC(=O)O | CC[N-]C(=O)NCC(=O)O | 339.8
formyl: CCNC(=O)NC=O | CC[N-]C(=O)NC=O | 347.9
2-hydroxyethyl: CCNC(=O)NCCO | CC[N-]C(=O)NCCO | 351.2
fluoromethyl: CCNC(=O)NCF | CC[N-]C(=O)NCF | 353.9
2-oxopropyl: CCNC(=O)NCC(C)=O | CC[N-]C(=O)NCC(C)=O | 354.6
4-aminophenyl: CCNC(=O)Nc1ccc(N)cc1 | CC[N-]C(=O)Nc1ccc(N)cc1 | 354.7
oxiranyl: CCNC(=O)NC1CO1 | CC[N-]C(=O)NC1CO1 | 357.2
methoxymethyl: CCNC(=O)NCOC | CC[N-]C(=O)NCOC | 357.9
allyl: C=CCNC(=O)NCC | C=CCNC(=O)[N-]CC | 359.4
isopropyl: CCNC(=O)NC(C)C | CC[N-]C(=O)NC(C)C | 360.7
ethyl: CCNC(=O)NCC | CC[N-]C(=O)NCC | 361.1
H: CCNC(N)=O | CC[N-]C(N)=O | 361.5
cyclopropyl: CCNC(=O)NC1CC1 | CC[N-]C(=O)NC1CC1 | 362.0